Conformers, computed (gas phase, atoms numbered as in the SMILES, hydrogens last, ±0.4 kJ/mol)

**CP(C)[C@H]1CCCCC[C@H](/C=C/O)C1**

conformer,shape,relative energy (kJ/mol)
1,C1-P2-C4-C5 168°; C9-C10-C11-C12 117°; C11-C12-O13-H35 0°,0.00
2,C1-P2-C4-C5 167°; C9-C10-C11-C12 -123°; C11-C12-O13-H35 -1°,0.62
3,C1-P2-C4-C5 69°; C9-C10-C11-C12 118°; C11-C12-O13-H35 -1°,4.91
4,C1-P2-C4-C5 162°; C9-C10-C11-C12 121°; C11-C12-O13-H35 0°,5.30
5,C1-P2-C4-C5 163°; C9-C10-C11-C12 -8°; C11-C12-O13-H35 1°,5.38

**CP(C)[C@H]1CCCCC[C@H](/C=C\O)C1**

conformer,shape,relative energy (kJ/mol)
1,C1-P2-C4-C5 167°; C9-C10-C11-C12 129°; C11-C12-O13-H35 32°,0.00
2,C1-P2-C4-C5 57°; C9-C10-C11-C12 134°; C11-C12-O13-H35 0°,12.30
3,C1-P2-C4-C5 68°; C9-C10-C11-C12 113°; C11-C12-O13-H35 0°,14.60
4,C1-P2-C4-C5 76°; C9-C10-C11-C12 104°; C11-C12-O13-H35 -1°,16.08
5,C1-P2-C4-C5 165°; C9-C10-C11-C12 155°; C11-C12-O13-H35 -2°,16.32

**CP(C)[C@H]1CCCCC[C@H](/C=N/[C@@H]2CO2)N1**

conformer,shape,relative energy (kJ/mol)
1,C1-P2-C4-C5 62°; C9-C10-C11-N12 -129°; C11-N12-C13-C14 78°; hydrogen bond N16-H···N12 2.15 Å,0.00
2,C1-P2-C4-C5 65°; C9-C10-C11-N12 -131°; C11-N12-C13-C14 80°; hydrogen bond N16-H···N12 2.11 Å,3.38
3,C1-P2-C4-C5 165°; C9-C10-C11-N12 3°; C11-N12-C13-C14 81°,9.64
4,C1-P2-C4-C5 70°; C9-C10-C11-N12 -16°; C11-N12-C13-C14 -157°,11.78
5,C1-P2-C4-C5 158°; C9-C10-C11-N12 124°; C11-N12-C13-C14 78°,14.22

**CP(C)[C@H]1CCCCC[C@H](/C=N\[C@H]2CO2)N1**

conformer,shape,relative energy (kJ/mol)
1,C1-P2-C4-C5 168°; C9-C10-C11-N12 166°; C11-N12-C13-C14 -111°,0.00
2,C1-P2-C4-C5 -179°; C9-C10-C11-N12 97°; C11-N12-C13-C14 -102°,3.40
3,C1-P2-C4-C5 -37°; C9-C10-C11-N12 169°; C11-N12-C13-C14 126°,4.52
4,C1-P2-C4-C5 67°; C9-C10-C11-N12 157°; C11-N12-C13-C14 -116°,8.01
5,C1-P2-C4-C5 66°; C9-C10-C11-N12 -90°; C11-N12-C13-C14 91°,8.11

**CP(C)[C@H]1CCCCC[C@@]1(NC(=O)c1ccccc1)C(N)=O**

conformer,shape,relative energy (kJ/mol)
1,C1-P2-C4-C5 60°; C9-C10-N11-C12 56°; C10-N11-C12-O13 0°; N11-C12-C14-C15 157°; C9-C10-C20-N21 -140°,0.00
2,C1-P2-C4-C5 61°; C9-C10-N11-C12 71°; C10-N11-C12-O13 -9°; N11-C12-C14-C15 -164°; C9-C10-C20-N21 8°,7.74
3,C1-P2-C4-C5 63°; C9-C10-N11-C12 -64°; C10-N11-C12-O13 7°; N11-C12-C14-C15 -16°; C9-C10-C20-N21 48°; hydrogen bond N11-H···O22 2.01 Å,11.47
4,C1-P2-C4-C5 68°; C9-C10-N11-C12 -81°; C10-N11-C12-O13 -6°; N11-C12-C14-C15 -23°; C9-C10-C20-N21 -143°,11.85
5,C1-P2-C4-C5 66°; C9-C10-N11-C12 61°; C10-N11-C12-O13 2°; N11-C12-C14-C15 -160°; C9-C10-C20-N21 -139°,15.35

**CP(C)[C@H]1CCCCC[C@@H]1C(F)(F)F**

conformer,shape,relative energy (kJ/mol)
1,C1-P2-C4-C5 57°; C9-C10-C11-F12 53°,0.00
2,C1-P2-C4-C5 61°; C9-C10-C11-F12 163°,5.81
3,C1-P2-C4-C5 -82°; C9-C10-C11-F12 -76°,8.23
4,C1-P2-C4-C5 48°; C9-C10-C11-F12 164°,12.53
5,C1-P2-C4-C5 159°; C9-C10-C11-F12 61°,14.34